## Computed isomers of C10H17NO3 (isolated molecules, 298.15 K, ±1 kJ/mol)

isomer: relative enthalpy (kJ/mol)
CC(=O)N[C@H]1CCCC[C@H]1OC(C)=O: 7.3
CC(=O)N[C@H]1CCCC[C@@H]1OC(C)=O: 0.0